## Calculated enthalpies of isomers (isolated molecules, 298.15 K)

### C3H5NOS2 (±1.4 kJ/mol)

isomer: ΔH relative to the lowest isomer listed (kJ/mol)
NC(=O)CC(=S)S: 0
N#C[C@](O)(S)CS: 77

### C11H9F3O2 (±3 kJ/mol)

Cc1ccc(C(=O)CC(=O)C(F)(F)F)cc1: 72
O=C(O)c1cccc(/C=C/CC(F)(F)F)c1: 0
CCC(=O)C(=O)c1ccc(C(F)(F)F)cc1: 62
CC(=O)CC(=O)c1cccc(C(F)(F)F)c1: 39
FC(F)(F)O/C=C\c1cccc([C@H]2CO2)c1: 213
C=CCOC(=O)c1cccc(C(F)(F)F)c1: 72
O=C(CC(=O)C(F)(F)F)Cc1ccccc1: 84
O=C(O)C/C=C/c1cccc(C(F)(F)F)c1: 20
C=Cc1cccc(C(=O)OCC(F)(F)F)c1: 60
O=CCCC(=O)c1ccc(C(F)(F)F)cc1: 59
COC(=O)/C=C/c1cccc(C(F)(F)F)c1: 56
CC(=O)c1cccc(C(=O)CC(F)(F)F)c1: 29

### C5H9NO3S (±0.8 kJ/mol)

CCC(=O)O/N=C\[S@](C)=O: 0
CCC(=O)O/N=C/[S@](C)=O: 2

### C11H23NO (±1 kJ/mol)

CN[C@H]1C[C@H](C)[C@H](O)[C@@]1(C)C(C)C: 12
CN[C@H]1C[C@H](C)[C@@H](O)[C@@]1(C)C(C)C: 0
CN[C@H]1C[C@@H](C)[C@H](O)[C@]1(C)C(C)C: 10
CN[C@H]1C[C@H](C)[C@@H](O)[C@]1(C)C(C)C: 6

### C6H11Br (±0.7 kJ/mol)

C[C@H]1CCC[C@H]1Br: 0
C[C@H]1CCC[C@@H]1Br: 0

### C10H21N3O3 (±1.1 kJ/mol)

CNC[C@]1(N)[C@@H](OC)CCO[C@@]1(C=O)NC: 2
CNC[C@]1(N)[C@@H](OC)CCO[C@]1(C=O)NC: 0
CNC[C@]1(N)[C@H](OC)CCO[C@]1(C=O)NC: 0
CNC[C@]1(N)[C@H](OC)CCO[C@@]1(C=O)NC: 1